## Dissociation curves (calculated, gas phase, molecules kept rigid in the shapes that they have in contact, zero with the same shapes far apart, ±0.1 kcal/mol)

### FC(F)CCCl and C=O, C···O

| distance (Å) | energy (kcal/mol) |
| --- | --- |
| 2.82 | -2.1 |
| 3.02 | -4.0 |
| 3.22 | -4.4 |
| 3.42 | -4.2 |
| 3.62 | -3.8 |
| 3.92 | -3.0 |
| 4.22 | -2.4 |
| 4.72 | -1.6 |
| 5.22 | -1.1 |
| 6.22 | -0.5 |
| 7.22 | -0.3 |
| 9.22 | -0.1 |

### CSC[S@@](C)=O and OC=O, O···H

| distance (Å) | energy (kcal/mol) |
| --- | --- |
| 1.25 | -4.9 |
| 1.45 | -14.9 |
| 1.65 | -17.1 |
| 1.85 | -16.0 |
| 2.05 | -13.9 |
| 2.35 | -10.6 |
| 2.65 | -7.9 |
| 3.15 | -4.9 |
| 3.65 | -3.1 |
| 4.65 | -1.5 |
| 5.65 | -0.8 |
| 7.65 | -0.3 |

### C=NC(=O)CCl and CBr, C···Br

| distance (Å) | energy (kcal/mol) |
| --- | --- |
| 3.20 | -1.8 |
| 3.40 | -3.9 |
| 3.60 | -4.3 |
| 3.80 | -4.0 |
| 4.00 | -3.5 |
| 4.30 | -2.7 |
| 4.60 | -2.0 |
| 5.10 | -1.3 |
| 5.60 | -0.8 |
| 6.60 | -0.4 |
| 7.60 | -0.2 |
| 9.60 | -0.1 |

### Nc1ccccc1 and FF, C···F

| distance (Å) | energy (kcal/mol) |
| --- | --- |
| 2.46 | -0.5 |
| 2.66 | -1.4 |
| 2.86 | -1.7 |
| 3.06 | -1.6 |
| 3.26 | -1.3 |
| 3.56 | -1.0 |
| 3.86 | -0.7 |
| 4.36 | -0.4 |
| 4.86 | -0.2 |
| 5.86 | -0.1 |
| 6.86 | 0.0 |
| 8.86 | 0.0 |

### CNC and CSSC, C···S

| distance (Å) | energy (kcal/mol) |
| --- | --- |
| 3.56 | -2.3 |
| 3.76 | -4.0 |
| 3.96 | -4.4 |
| 4.16 | -4.1 |
| 4.36 | -3.6 |
| 4.66 | -2.8 |
| 4.96 | -2.1 |
| 5.46 | -1.3 |
| 5.96 | -0.8 |
| 6.96 | -0.4 |
| 7.96 | -0.2 |
| 9.96 | -0.1 |

### O=C[O-] and CC=O, O···C

| distance (Å) | energy (kcal/mol) |
| --- | --- |
| 2.78 | -11.4 |
| 2.98 | -14.5 |
| 3.18 | -15.2 |
| 3.38 | -14.7 |
| 3.58 | -13.8 |
| 3.88 | -12.0 |
| 4.18 | -10.4 |
| 4.68 | -8.1 |
| 5.18 | -6.5 |
| 6.18 | -4.3 |
| 7.18 | -3.1 |
| 9.18 | -1.9 |